Calculated reaction thermochemistry (isolated molecules, 298.15 K, ±0.03 eV):

reaction: type; reaction enthalpy (eV); ΔG (eV)
CC(C)(C)C1CCCCC1Cl + hydrogen bromide (Br) -> CC(C)(C)C1CCCCC1Br + hydrogen chloride (Cl): reverse of the exchange of bromine for chlorine; -0.074; -0.072
CC(C)(C)C1CCCCC1N + hydrogen bromide (Br) -> CC(C)(C)C1CCCCC1Br + ammonia (N): reverse of the exchange of bromine for amino; -0.301; -0.321
ethane (CC) + CC(C)C1CCCCC1C#N -> CC(C)(C)C1CCCCC1C#N + methane (C): reverse of the exchange of groups with methane; -0.121; -0.040
CC(C)(C)C1CCCCC1(Cl)C#N + hydrogen chloride (Cl) -> CC(C)(C)C1CCCCC1C#N + chlorine (ClCl): reverse of the chlorination of a saturated carbon; 0.997; 0.949
isobutane (CC(C)C) + CC1CCCCC1C(C)(C)C -> CC(C)(C)C1CCCCC1C(C)(C)C + methane (C): reverse of the exchange of groups with methane; 0.156; 0.291
ethane (CC) + CC(C)C1CCCCC1C(C)(C)C -> CC(C)(C)C1CCCCC1C(C)(C)C + methane (C): reverse of the exchange of groups with methane; -0.015; 0.081
CC(C)(C)C1(Cl)CCCCC1C(F)(F)F + hydrogen chloride (Cl) -> CC(C)(C)C1CCCCC1C(F)(F)F + chlorine (ClCl): reverse of the chlorination of a saturated carbon; 1.149; 1.071
CC(C)(C)C1CCCCC1(Cl)C(F)(F)F + hydrogen chloride (Cl) -> CC(C)(C)C1CCCCC1C(F)(F)F + chlorine (ClCl): reverse of the chlorination of a saturated carbon; 1.022; 0.943